# Calculated geometry and vibrations of C[C@H](NN)[C@H]1N[C@H](Br)[C@@H](F)C[C@@H]1C(=O)[C@H]1CCCS[C@H]1F, C13H22BrF2N3OS (isolated molecules, Å, at the energy minimum)

43
C[C@H](NN)[C@H]1N[C@H](Br)[C@@H](F)C[C@@H]1C(=O)[C@H]1CCCS[C@H]1F
S -0.226 3.723 -2.018
O 1.072 -1.010 -1.116
C -0.043 -0.924 2.412
N 1.227 -0.315 2.018
N 2.205 -1.324 1.750
H 2.653 -1.107 0.869
C -2.006 -1.000 -0.919
H -1.316 0.436 0.526
H 0.133 -1.758 3.106
F -0.477 1.279 -2.960
C -1.974 -2.514 -0.961
H -0.486 0.368 4.079
H -2.994 -0.681 -0.586
C 0.352 -0.138 -0.680
F -2.923 -2.974 -1.857
H 0.595 1.813 0.092
H -1.410 1.859 -1.283
H 2.908 -1.347 2.477
H 3.444 3.084 -2.014
C -0.657 -1.521 1.150
C 2.424 3.007 -1.633
H 0.080 -2.232 0.759
H -1.937 -2.633 2.347
N -1.918 -2.195 1.436
C -2.304 -3.089 0.414
H 2.397 3.513 -0.665
H -1.847 -0.620 -1.928
H 1.751 4.769 -2.709
C -0.901 0.123 3.101
C -0.931 -0.471 0.061
H -0.949 1.043 2.518
H -1.002 -2.863 -1.303
C 0.666 1.338 -0.890
C 2.059 1.537 -1.469
C -0.429 1.966 -1.748
H -3.355 -3.352 0.477
C 1.489 3.718 -2.597
H 1.547 0.303 2.753
H 2.775 1.044 -0.811
H 2.120 1.025 -2.430
Br -1.411 -4.893 0.571
H 1.520 3.254 -3.582
H -1.917 -0.240 3.245

Harmonic vibrations (cm^-1): 23, 31, 36, 57, 71, 83, 96, 101, 115, 125, 163, 178, 195, 198, 199, 231, 243, 253, 275, 290, 299, 305, 338, 363, 375, 406, 411, 426, 465, 472, 520, 559, 578, 592, 626, 664, 682, 712, 723, 740, 766, 809, 824, 861, 867, 884, 901, 928, 946, 965, 982, 984, 997, 1030, 1052, 1061, 1077, 1086, 1092, 1097, 1122, 1128, 1136, 1150, 1163, 1173, 1174, 1220, 1221, 1236, 1254, 1263, 1274, 1278, 1299, 1316, 1321, 1327, 1338, 1340, 1349, 1350, 1360, 1379, 1386, 1395, 1404, 1413, 1416, 1421, 1434, 1474, 1485, 1486, 1490, 1494, 1501, 1510, 1517, 1668, 1764, 2972, 3022, 3031, 3041, 3049, 3055, 3059, 3061, 3073, 3079, 3083, 3099, 3103, 3112, 3117, 3120, 3132, 3143, 3487, 3510, 3556, 3588
Zero-point energy: 941.2 kJ/mol
Entropy at 298.15 K (vibrations below 60 cm^-1 counted as 60): 651.0 J/(mol K)
Rotational constants (GHz): 0.409, 0.124, 0.111